Computed positions (Å) and forces (kcal/mol/Å, ±0.2), a distorted molecule. Atoms in the order of the SMILES, hydrogens last

C=C(Br)CO/C=C/F

Energy above the relaxed shape: 6.2 kcal/mol

atom x y z Fx Fy Fz
C1 -1.742 1.794 0.640 70.3 -14.9 8.5
C2 -0.418 1.516 0.875 -70.6 1.1 -28.1
Br3 0.580 2.605 1.964 16.3 12.9 14.5
C4 0.329 0.361 0.307 -14.4 -26.8 14.3
O5 -0.552 -0.418 -0.534 16.8 16.5 19.3
C6 0.026 -1.532 -1.039 -31.5 15.5 -3.6
C7 1.242 -1.960 -0.888 77.0 17.7 36.0
F8 1.679 -3.056 -1.505 -3.4 -15.2 -9.0
H9 -2.301 1.175 -0.010 -9.4 -12.1 -10.5
H10 -2.173 2.657 1.063 -11.1 16.9 10.1
H11 0.672 -0.265 1.173 -2.4 7.3 -17.4
H12 1.192 0.682 -0.260 6.7 3.4 -4.2
H13 -0.640 -2.080 -1.644 -16.4 -11.9 -14.0
H14 2.073 -1.491 -0.291 -28.1 -10.6 -15.9